Bond dissociation enthalpies (calculated, gas phase, 298.15 K, machine-learned potential, ±2 kJ/mol):

Oc1cccc(NCC2CC2)c1:

bond: radicals formed, bond dissociation enthalpy (kJ/mol)
C-H: Oc1[c]ccc(NCC2CC2)c1 + hydrogen atom ([H]), 478.6
C-H: Oc1[c]c(NCC2CC2)ccc1 + hydrogen atom ([H]), 477.4
C-H: Oc1cc[c]c(NCC2CC2)c1 + hydrogen atom ([H]), 476.0
C-H: Oc1c[c]cc(NCC2CC2)c1 + hydrogen atom ([H]), 470.3
C-O: hydroxyl radical ([OH]) + [c]1cccc(NCC2CC2)c1, 466.8
C-H: Oc1cccc(NCC2[CH]C2)c1 + hydrogen atom ([H]), 456.9
C-H: Oc1cccc(NC[C]2CC2)c1 + hydrogen atom ([H]), 448.9
C-N: Oc1c[c]ccc1 + [NH]CC1CC1, 423.8
C-C: [CH2]Nc1cccc(O)c1 + [CH]1CC1, 378.5
C-H: Oc1cccc(N[CH]C2CC2)c1 + hydrogen atom ([H]), 378.0
N-H: Oc1cccc([N]CC2CC2)c1 + hydrogen atom ([H]), 372.2
O-H: [O]c1cccc(NCC2CC2)c1 + hydrogen atom ([H]), 360.8
C-N: [NH]c1cccc(O)c1 + [CH2]C1CC1, 297.6

Oc1cccc(NCCl)c1:

C-H: Oc1[c]ccc(NCCl)c1 + hydrogen atom ([H]), 478.3
C-H: Oc1cc[c]c(NCCl)c1 + hydrogen atom ([H]), 476.2
C-H: Oc1[c]c(NCCl)ccc1 + hydrogen atom ([H]), 475.9
C-H: Oc1c[c]cc(NCCl)c1 + hydrogen atom ([H]), 471.7
C-O: hydroxyl radical ([OH]) + ClCNc1c[c]ccc1, 467.4
C-N: Oc1c[c]ccc1 + [NH]CCl, 430.7
C-H: Oc1cccc(N[CH]Cl)c1 + hydrogen atom ([H]), 397.0
N-H: Oc1cccc([N]CCl)c1 + hydrogen atom ([H]), 384.6
O-H: [O]c1cccc(NCCl)c1 + hydrogen atom ([H]), 366.0
C-Cl: [CH2]Nc1cccc(O)c1 + chlorine atom ([Cl]), 328.0
C-N: [NH]c1cccc(O)c1 + [CH2]Cl, 312.2

SCNc1cccc(C2CC2)c1:

C-H: SCNc1cc[c]c(C2CC2)c1 + hydrogen atom ([H]), 476.9
C-H: SCNc1c[c]cc(C2CC2)c1 + hydrogen atom ([H]), 470.2
C-H: SCNc1[c]ccc(C2CC2)c1 + hydrogen atom ([H]), 469.7
C-H: SCNc1[c]c(C2CC2)ccc1 + hydrogen atom ([H]), 469.7
C-C: SCNc1c[c]ccc1 + [CH]1CC1, 466.9
C-H: SCNc1cccc(C2[CH]C2)c1 + hydrogen atom ([H]), 455.6
C-N: [NH]CS + [c]1cccc(C2CC2)c1, 418.1
C-H: SCNc1cccc([C]2CC2)c1 + hydrogen atom ([H]), 404.0
N-H: SC[N]c1cccc(C2CC2)c1 + hydrogen atom ([H]), 373.4
C-H: S[CH]Nc1cccc(C2CC2)c1 + hydrogen atom ([H]), 372.4
S-H: [S]CNc1cccc(C2CC2)c1 + hydrogen atom ([H]), 364.2
C-N: [CH2]S + [NH]c1cccc(C2CC2)c1, 281.0
C-S: sulfanyl radical ([SH]) + [CH2]Nc1cccc(C2CC2)c1, 276.6

SCNc1cccc(Cc2ccccc2)c1:

C-H: SCNc1cc[c]c(Cc2ccccc2)c1 + hydrogen atom ([H]), 475.9
C-H: SCNc1[c]ccc(Cc2ccccc2)c1 + hydrogen atom ([H]), 474.9
C-H: SCNc1cccc(Cc2cc[c]cc2)c1 + hydrogen atom ([H]), 472.7
C-H: SCNc1cccc(Cc2[c]cccc2)c1 + hydrogen atom ([H]), 471.0
C-H: SCNc1cccc(Cc2c[c]ccc2)c1 + hydrogen atom ([H]), 470.6
C-H: SCNc1c[c]cc(Cc2ccccc2)c1 + hydrogen atom ([H]), 470.4
C-H: SCNc1[c]c(Cc2ccccc2)ccc1 + hydrogen atom ([H]), 467.7
C-N: [NH]CS + [c]1cccc(Cc2ccccc2)c1, 427.2
C-C: [CH2]c1cccc(NCS)c1 + phenyl radical ([c]1ccccc1), 385.1
C-C: SCNc1c[c]ccc1 + benzyl radical ([CH2]c1ccccc1), 384.0
N-H: SC[N]c1cccc(Cc2ccccc2)c1 + hydrogen atom ([H]), 377.5
C-H: S[CH]Nc1cccc(Cc2ccccc2)c1 + hydrogen atom ([H]), 377.2
S-H: [S]CNc1cccc(Cc2ccccc2)c1 + hydrogen atom ([H]), 369.5
C-H: SCNc1cccc([CH]c2ccccc2)c1 + hydrogen atom ([H]), 350.2
C-N: [CH2]S + [NH]c1cccc(Cc2ccccc2)c1, 289.1
C-S: sulfanyl radical ([SH]) + [CH2]Nc1cccc(Cc2ccccc2)c1, 285.1

SCNc1cccc(Cl)c1:

C-H: SCNc1cc[c]c(Cl)c1 + hydrogen atom ([H]), 483.5
C-H: SCNc1[c]c(Cl)ccc1 + hydrogen atom ([H]), 476.4
C-H: SCNc1[c]ccc(Cl)c1 + hydrogen atom ([H]), 472.4
C-H: SCNc1c[c]cc(Cl)c1 + hydrogen atom ([H]), 471.9
C-N: [NH]CS + Clc1c[c]ccc1, 423.6
C-Cl: SCNc1c[c]ccc1 + chlorine atom ([Cl]), 405.7
N-H: SC[N]c1cccc(Cl)c1 + hydrogen atom ([H]), 378.1
C-H: S[CH]Nc1cccc(Cl)c1 + hydrogen atom ([H]), 373.7
S-H: [S]CNc1cccc(Cl)c1 + hydrogen atom ([H]), 368.0
C-N: [CH2]S + [NH]c1cccc(Cl)c1, 288.5
C-S: sulfanyl radical ([SH]) + [CH2]Nc1cccc(Cl)c1, 280.4

SCNc1ccccc1:

C-H: SCNc1cc[c]cc1 + hydrogen atom ([H]), 475.9
C-H: SCNc1c[c]ccc1 + hydrogen atom ([H]), 470.6
C-H: SCNc1[c]cccc1 + hydrogen atom ([H]), 468.7
C-N: [NH]CS + phenyl radical ([c]1ccccc1), 421.7
N-H: SC[N]c1ccccc1 + hydrogen atom ([H]), 375.4
C-H: S[CH]Nc1ccccc1 + hydrogen atom ([H]), 372.7
S-H: [S]CNc1ccccc1 + hydrogen atom ([H]), 367.9
C-N: [CH2]S + [NH]c1ccccc1, 285.0
C-S: sulfanyl radical ([SH]) + [CH2]Nc1ccccc1, 280.7